Calculated torsional energies (isolated molecules, the rest relaxed at each angle, atoms numbered as in the SMILES, hydrogens last, machine-learned potential, ±0.4 kJ/mol)

N=C=NCCF:

N3-C4-C5-F6 angle (degrees): relative energy (kJ/mol)
0: 27.4
30: 14.8
60: 0.0
90: 5.9
120: 17.1
150: 9.3
180: 4.4
210: 9.3
240: 17.1
270: 5.9
300: 0.0
330: 14.8

CC(=O)O[C@@H]1CNC1=O:

C2-O4-C5-C6 angle (degrees): relative energy (kJ/mol)
0: 26.7
30: 13.5
60: 2.1
90: 15.1
120: 32.8
150: 22.4
180: 6.7
210: 4.1
240: 3.2
270: 0.7
300: 2.1
330: 15.9

FC(F)(F)CCBr:

C2-C5-C6-Br7 angle (degrees): relative energy (kJ/mol)
0: 31.9
30: 22.0
60: 8.6
90: 7.8
120: 12.9
150: 6.1
180: 0.0
210: 6.1
240: 12.9
270: 7.8
300: 8.6
330: 22.0

C[C@@H](Br)c1ccncc1:

C1-C2-C4-C5 angle (degrees): relative energy (kJ/mol)
0: 3.1
30: 8.0
60: 6.3
90: 2.1
120: 0.0
150: 1.2
180: 3.3
210: 8.4
240: 6.3
270: 2.5
300: 0.0
330: 1.2

N#CCCCC#N:

C2-C3-C4-C5 angle (degrees): relative energy (kJ/mol)
0: 15.3
30: 7.4
60: 0.0
90: 7.5
120: 16.0
150: 9.6
180: 3.6
210: 9.6
240: 16.0
270: 7.5
300: 0.0
330: 7.4